# Proton affinities, calculated (isolated molecules, 298.15 K, ±0.6 kcal/mol)

## COC(CN)=NCc1ccc(OC)cc1

| ion formed | atom | proton affinity (kcal/mol) |
| --- | --- | --- |
| COC(CN)=[NH+]Cc1ccc(OC)cc1 | N | 239.5 |
| COC(C[NH3+])=NCc1ccc(OC)cc1 | N | 226.2 |
| COC(CN)=NCc1ccc([OH+]C)cc1 | O | 192.3 |

## CC(=O)NCNC(=O)NCF

| ion formed | atom | proton affinity (kcal/mol) |
| --- | --- | --- |
| CC(=[OH+])NCNC(=O)NCF | O | 224.8 |
| CC(=O)NCNC(=[OH+])NCF | O | 223.4 |